Dissociation curves, calculated (gas phase, molecules kept rigid in the shapes that they have in contact, zero with the same shapes far apart, ±0.4 kJ/mol)

NC=C=O and ethylene oxide (C1CO1), H···O

distance (Å): energy (kJ/mol)
1.70: -8.5
1.90: -22.4
2.10: -25.4
2.30: -23.8
2.50: -20.6
2.80: -15.6
3.10: -11.4
3.60: -6.8
4.10: -4.1
5.10: -1.6
6.10: -0.8
8.10: -0.3

CCCN(C)C and water (O), N···H

1.49: -11.5
1.69: -30.9
1.89: -35.1
2.09: -32.9
2.29: -28.5
2.59: -21.4
2.89: -15.5
3.39: -9.0
3.89: -5.3
4.89: -2.2
5.89: -1.0
7.89: -0.3

CBCP(C)C and fluoromethane (CF), P···C

3.38: -7.0
3.58: -12.6
3.78: -13.9
3.98: -13.2
4.18: -11.7
4.48: -9.2
4.78: -7.0
5.28: -4.4
5.78: -2.8
6.78: -1.2
7.78: -0.6
9.78: -0.2

chloride ([Cl-]) and fluoroform (FC(F)F), Cl···H

1.83: -48.3
2.03: -65.8
2.23: -69.8
2.43: -67.4
2.63: -62.4
2.93: -53.7
3.23: -45.5
3.73: -34.6
4.23: -26.9
5.23: -17.4
6.23: -11.7
8.23: -6.6

pyridinium (c1cc[nH+]cc1) and ethane (CC), H···C

1.80: -8.4
2.00: -19.9
2.20: -22.4
2.40: -21.0
2.60: -18.3
2.90: -14.0
3.20: -10.6
3.70: -6.7
4.20: -4.4
5.20: -2.2
6.20: -1.2
8.20: -0.6

acetonitrile (CC#N) and fluoromethane (CF), C···F

2.71: -8.5
2.91: -14.6
3.11: -16.0
3.31: -15.2
3.51: -13.6
3.81: -10.9
4.11: -8.6
4.61: -5.8
5.11: -4.1
6.11: -2.2
7.11: -1.3
9.11: -0.6